Calculated bonds broken and formed (isolated molecules, 298.15 K, bond dissociation enthalpies in kJ/mol, ±2 kJ/mol):

CC(C)C1CN(C(N)=O)CCO1 + CCl (chloromethane) → CC(=O)N1CCOC(C(C)C)C1 + NCl
Broken: C-N in CC(C)C1CN(C(N)=O)CCO1 395.3, C-Cl in CCl (chloromethane) 349.7
Formed: C-C in CC(=O)N1CCOC(C(C)C)C1 360.9, N-Cl in NCl 256.4
ΔH = 745.0 - 617.3 = 127.7 kJ/mol

CC(C)C1CN(C2CC2)CCO1 + Cl (hydrogen chloride) → ClC1CC1 (chlorocyclopropane) + CC(C)C1CNCCO1
Broken: C-N in CC(C)C1CN(C2CC2)CCO1 381.1, Cl-H in Cl (hydrogen chloride) 431.1
Formed: C-Cl in ClC1CC1 (chlorocyclopropane) 383.8, N-H in CC(C)C1CNCCO1 395.8
ΔH = 812.2 - 779.6 = 32.6 kJ/mol